Computed conformers (gas phase, atoms numbered as in the SMILES, hydrogens last, from a machine-learned potential, ±0.1 kcal/mol)

NCC[C@H](N)C(N)=O:

conformer: shape, ΔE (kcal/mol)
1: H9-N1-C2-C3 69°; N1-C2-C3-C4 69°; C2-C3-C4-N5 -71°; C3-C4-N5-H16 162°; C3-C4-C6-N7 108°; hydrogen bond N5-H···N1 2.14 Å, 0.00
2: H9-N1-C2-C3 -72°; N1-C2-C3-C4 -67°; C2-C3-C4-N5 67°; C3-C4-N5-H16 83°; C3-C4-C6-N7 140°; hydrogen bond N5-H···N1 2.16 Å, 0.20
3: H9-N1-C2-C3 -62°; N1-C2-C3-C4 -52°; C2-C3-C4-N5 -56°; C3-C4-N5-H16 76°; C3-C4-C6-N7 140°, 0.99
4: H9-N1-C2-C3 178°; N1-C2-C3-C4 -177°; C2-C3-C4-N5 61°; C3-C4-N5-H16 39°; C3-C4-C6-N7 114°, 2.26
5: H9-N1-C2-C3 67°; N1-C2-C3-C4 176°; C2-C3-C4-N5 -178°; C3-C4-N5-H16 163°; C3-C4-C6-N7 90°, 2.47

CS(=O)(=O)C1(C(=O)O)CC1:

1: C1-S2-C5-C6 -61°; S2-C5-C6-O7 16°; C5-C6-O8-H14 -178°, 0.00
2: C1-S2-C5-C6 -67°; S2-C5-C6-O7 -166°; C5-C6-O8-H14 -179°, 0.20
3: C1-S2-C5-C6 152°; S2-C5-C6-O7 164°; C5-C6-O8-H14 -2°; hydrogen bond O8-H···O3 1.75 Å, 4.31

CC(=O)N/C=C/OCOC(C)=O:

1: C1-C2-N4-C5 180°; C2-N4-C5-C6 178°; C5-C6-O7-C8 144°; C6-O7-C8-O9 -76°; O7-C8-O9-C10 96°, 0.00
2: C1-C2-N4-C5 -179°; C2-N4-C5-C6 -178°; C5-C6-O7-C8 -142°; C6-O7-C8-O9 75°; O7-C8-O9-C10 -97°, 0.00
3: C1-C2-N4-C5 180°; C2-N4-C5-C6 -175°; C5-C6-O7-C8 12°; C6-O7-C8-O9 -71°; O7-C8-O9-C10 -83°, 0.08
4: C1-C2-N4-C5 -179°; C2-N4-C5-C6 1°; C5-C6-O7-C8 162°; C6-O7-C8-O9 -71°; O7-C8-O9-C10 -82°, 0.50
5: C1-C2-N4-C5 177°; C2-N4-C5-C6 175°; C5-C6-O7-C8 -12°; C6-O7-C8-O9 75°; O7-C8-O9-C10 178°, 0.90

CC(=O)N/C=C\OCOC(C)=O:

1: C1-C2-N4-C5 -180°; C2-N4-C5-C6 -179°; C5-C6-O7-C8 87°; C6-O7-C8-O9 -169°; O7-C8-O9-C10 75°; hydrogen bond N4-H···O12 2.00 Å, 0.00
2: C1-C2-N4-C5 179°; C2-N4-C5-C6 180°; C5-C6-O7-C8 -159°; C6-O7-C8-O9 77°; O7-C8-O9-C10 -99°, 0.39
3: C1-C2-N4-C5 179°; C2-N4-C5-C6 -179°; C5-C6-O7-C8 162°; C6-O7-C8-O9 -77°; O7-C8-O9-C10 99°, 0.40
4: C1-C2-N4-C5 180°; C2-N4-C5-C6 -179°; C5-C6-O7-C8 162°; C6-O7-C8-O9 72°; O7-C8-O9-C10 180°, 1.92

O=CCC(=O)C[N+](=O)[O-]:

1: O1-C2-C3-C4 9°; C2-C3-C4-O5 -114°; C3-C4-C6-N7 43°; C4-C6-N7-O8 -77°, 0.00
2: O1-C2-C3-C4 -1°; C2-C3-C4-O5 -131°; C3-C4-C6-N7 26°; C4-C6-N7-O8 -148°, 0.20
3: O1-C2-C3-C4 -128°; C2-C3-C4-O5 -2°; C3-C4-C6-N7 14°; C4-C6-N7-O8 -99°, 1.41

CC(=O)NC[C@H](O)c1ccc(C(F)(F)F)cc1:

1: C1-C2-N4-C5 -178°; C2-N4-C5-C6 -70°; N4-C5-C6-O7 81°; C5-C6-O7-H25 -30°; C5-C6-C8-C9 -69°; hydrogen bond O7-H···O3 1.81 Å, 0.00
2: C1-C2-N4-C5 -177°; C2-N4-C5-C6 -81°; N4-C5-C6-O7 67°; C5-C6-O7-H25 -4°; C5-C6-C8-C9 -73°; hydrogen bond O7-H···O3 1.86 Å, 0.01
3: C1-C2-N4-C5 -178°; C2-N4-C5-C6 -80°; N4-C5-C6-O7 67°; C5-C6-O7-H25 -5°; C5-C6-C8-C9 101°; hydrogen bond O7-H···O3 1.86 Å, 0.07
4: C1-C2-N4-C5 173°; C2-N4-C5-C6 77°; N4-C5-C6-O7 -74°; C5-C6-O7-H25 24°; C5-C6-C8-C9 101°; hydrogen bond O7-H···O3 1.81 Å, 0.70
5: C1-C2-N4-C5 176°; C2-N4-C5-C6 -80°; N4-C5-C6-O7 -65°; C5-C6-O7-H25 170°; C5-C6-C8-C9 95°, 1.61